**Electron affinities of radicals (computed, gas phase, 298.15 K, ±0.02 eV)**

radical: anion; electron affinity (eV)
- [N-]=[N+]=NC(=O)[CH]CCCl: [N-]=[N+]=NC(=O)[CH-]CCCl; 2.566
- [N-]=[N+]=NC(=O)[CH]CC[N+](=O)[O-]: [N-]=[N+]=NC(=O)[CH-]CC[N+](=O)[O-]; 2.764